**Conformers, computed (gas phase, atoms numbered as in the SMILES, hydrogens last, from a machine-learned potential, ±0.4 kJ/mol)**

O=C(O)/C=C/[C@H]1C[C@H]1F:

conformer: shape | relative energy (kJ/mol)
- 1: O1-C2-O3-H10 0°; O1-C2-C4-C5 -179°; C4-C5-C6-C7 142° | 0.0
- 2: O1-C2-O3-H10 0°; O1-C2-C4-C5 0°; C4-C5-C6-C7 -23° | 6.6
- 3: O1-C2-O3-H10 171°; O1-C2-C4-C5 159°; C4-C5-C6-C7 142° | 24.0
- 4: O1-C2-O3-H10 178°; O1-C2-C4-C5 -4°; C4-C5-C6-C7 -31° | 27.8

O=C(O)/C=C/[C@H]1C[C@@H]1F:

- 1: O1-C2-O3-H10 0°; O1-C2-C4-C5 180°; C4-C5-C6-C7 2° | 0.0
- 2: O1-C2-O3-H10 0°; O1-C2-C4-C5 -2°; C4-C5-C6-C7 -79° | 2.5
- 3: O1-C2-O3-H10 -179°; O1-C2-C4-C5 2°; C4-C5-C6-C7 6° | 22.2
- 4: O1-C2-O3-H10 173°; O1-C2-C4-C5 161°; C4-C5-C6-C7 5° | 26.0
- 5: O1-C2-O3-H10 -173°; O1-C2-C4-C5 -160°; C4-C5-C6-C7 10° | 26.0

O=C(O)/C=C\[C@H]1C[C@H]1F:

- 1: O1-C2-O3-H10 0°; O1-C2-C4-C5 -1°; C4-C5-C6-C7 142° | 0.0
- 2: O1-C2-O3-H10 0°; O1-C2-C4-C5 -179°; C4-C5-C6-C7 141° | 7.2
- 3: O1-C2-O3-H10 179°; O1-C2-C4-C5 -3°; C4-C5-C6-C7 140° | 21.5
- 4: O1-C2-O3-H10 -175°; O1-C2-C4-C5 -127°; C4-C5-C6-C7 -145° | 32.6
- 5: O1-C2-O3-H10 -178°; O1-C2-C4-C5 118°; C4-C5-C6-C7 -3° | 38.2

CN(C)CC(=N)OCS:

- 1: C1-N2-C4-C5 160°; N2-C4-C5-N6 -17°; C4-C5-O7-C8 179°; C5-O7-C8-S9 78°; O7-C8-S9-H21 -79° | 0.0
- 2: C1-N2-C4-C5 160°; N2-C4-C5-N6 -19°; C4-C5-O7-C8 175°; C5-O7-C8-S9 177°; O7-C8-S9-H21 72° | 10.4
- 3: C1-N2-C4-C5 -62°; N2-C4-C5-N6 -87°; C4-C5-O7-C8 -176°; C5-O7-C8-S9 78°; O7-C8-S9-H21 -79° | 12.1
- 4: C1-N2-C4-C5 -175°; N2-C4-C5-N6 -128°; C4-C5-O7-C8 -178°; C5-O7-C8-S9 77°; O7-C8-S9-H21 -80° | 13.1
- 5: C1-N2-C4-C5 65°; N2-C4-C5-N6 92°; C4-C5-O7-C8 178°; C5-O7-C8-S9 78°; O7-C8-S9-H21 -79° | 14.1